**Calculated proton affinities (isolated molecules, 298.15 K, ±0.5 kcal/mol)**

**C=CCOC(=O)CCCl**

ion formed: atom; proton affinity (kcal/mol)
C=CCOC(=[OH+])CCCl: O; 202.2
C=CC[OH+]C(=O)CCCl: O; 179.4

**C=CCOC(=O)CCN**

C=CCOC(=O)CC[NH3+]: N; 226.5

**C=CCOC(=O)CCO**

C=CCOC(=[OH+])CCO: O; 209.6
C=CC[OH+]C(=O)CCO: O; 194.3

**C=CCOC(=O)CF**

C=CCOC(=[OH+])CF: O; 196.3
C=CC[OH+]C(=O)CF: O; 178.6